# Reaction enthalpies from bond strengths (computed, gas phase, 298.15 K, bond dissociation enthalpies in kcal/mol, ±0.5 kcal/mol)

O=CC=CC1CCC1 + Br → BrC1CCC1 + C=CC=O
Broken: C-C in O=CC=CC1CCC1 104.3, Br-H in Br 87.2
Formed: C-Br in BrC1CCC1 73.0, C-H in C=CC=O 111.9
ΔH = 191.5 - 184.9 = 6.6 kcal/mol

O=CC=CC1CO1 + CCl → CC=CC1CO1 + O=CCl
Broken: C-C in O=CC=CC1CO1 98.3, C-Cl in CCl 83.6
Formed: C-C in CC=CC1CO1 102.2, C-Cl in O=CCl 82.9
ΔH = 181.9 - 185.1 = -3.2 kcal/mol